Reaction enthalpies from bond strengths, calculated (isolated molecules, 298.15 K, bond dissociation enthalpies in kcal/mol, from a machine-learned potential, ±0.5 kcal/mol)

C=C(C)C=CO + chlorine (ClCl) → C=C(C)Cl + OC=CCl: ΔH -19.5 kcal/mol
  broken: C-C in C=C(C)C=CO 114.5, Cl-Cl in chlorine (ClCl) 57.8
  formed: C-Cl in C=C(C)Cl 94.0, C-Cl in OC=CCl 97.8